## Bond lengths and angles (calculated, isolated molecules, atoms numbered as in the SMILES, hydrogens last)

### C=C[C@@H](Cl)SC#N

bond	length (Å)
C1=C2	1.331
C2-C3	1.483
C3-Cl4	1.778
C3-S5	1.839
S5-C6	1.690
C6#N7	1.162

angle	value (degrees)
C1-C2-C3	121.7
C2-C3-Cl4	111.6
C2-C3-S5	112.3
Cl4-C3-S5	104.0
C3-S5-C6	97.0
S5-C6-N7	179.5

### CC(=O)C1=C[C@@H](Oc2ccccc2)C1

bond	length (Å)
C1-C2	1.505
C2=O3	1.215
C2-C4	1.474
C4=C5	1.346
C5-C6	1.506
C6-O7	1.409
O7-C8	1.365
C8:C9	1.391
C9:C10	1.395
C10:C11	1.386
C11:C12	1.394
C12:C13	1.385
C6-C14	1.566
C14-C4	1.513
C13:C8	1.395

angle	value (degrees)
C1-C2-O3	122.6
C1-C2-C4	117.5
O3-C2-C4	119.9
C2-C4-C5	134.2
C2-C4-C14	130.8
C5-C4-C14	95.0
C4-C5-C6	93.2
C5-C6-O7	112.4
C5-C6-C14	86.8
O7-C6-C14	117.1
C6-O7-C8	117.0
O7-C8-C9	124.1
O7-C8-C13	115.7
C9-C8-C13	120.2

### C=C[C@@H](O/C=C/CO)C(=O)OC

bond	length (Å)
C1=C2	1.330
C2-C3	1.496
C3-O4	1.415
O4-C5	1.356
C5=C6	1.336
C6-C7	1.494
C7-O8	1.423
C3-C9	1.528
C9=O10	1.203
C9-O11	1.333
O11-C12	1.434

angle	value (degrees)
C1-C2-C3	122.8
C2-C3-O4	107.2
C2-C3-C9	109.3
O4-C3-C9	112.3
C3-O4-C5	116.3
O4-C5-C6	128.4
C5-C6-C7	120.1
C6-C7-O8	112.4
C3-C9-O10	123.3
C3-C9-O11	111.9
O10-C9-O11	124.8
C9-O11-C12	114.2